## Geometry of O=C(O)[C@@H](Cl)CCl, C3H4Cl2O2 (computed, gas phase, Å, at the energy minimum)

Rotational constants (GHz): 2.200, 1.305, 0.957

11
C3H4Cl2O2
H 1.211 1.247 -0.769
Cl 2.347 -0.397 0.475
H -0.160 -1.455 -0.373
C -0.746 0.270 0.773
H -1.929 -0.092 2.169
O -0.521 1.394 1.122
H 1.562 -0.214 -1.736
C 1.214 0.162 -0.781
Cl -1.253 0.032 -1.826
O -1.565 -0.574 1.416
C -0.161 -0.374 -0.470